## Calculated proton affinities (gas phase, 298.15 K, from a machine-learned potential, ±0.02 eV)

### CP(C)CC=CCc1ccccc1

ion formed: atom | proton affinity (eV)
C[PH+](C)CC=CCc1ccccc1: P | 10.145

### CP(C)CC=CF

C[PH+](C)CC=CF: P | 9.899